Calculated geometry and vibrations of C1OC[C@@H]2CCS[C@@H]2O1, C6H10O2S (gas phase, Å, at the energy minimum)

19
C1OC[C@@H]2CCS[C@@H]2O1
C -0.570 1.748 -1.278
C 0.576 -0.470 -0.090
H 0.456 -1.802 2.493
H 1.292 0.111 -2.039
C 0.547 0.903 0.579
H -1.482 -0.872 0.337
H -1.193 -1.193 2.693
C -0.509 -1.272 0.618
H 0.370 2.211 -1.613
H 1.553 -0.922 0.101
C -0.278 -1.092 2.115
C 0.388 -0.323 -1.595
H 0.200 -1.286 -2.066
O -0.577 1.650 0.121
H 1.460 1.477 0.393
S 0.388 0.598 2.340
O -0.724 0.503 -1.895
H -0.475 -2.326 0.341
H -1.423 2.358 -1.556

Frequencies (harmonic, cm-1): 102, 170, 204, 294, 320, 382, 418, 497, 577, 604, 698, 751, 821, 842, 888, 921, 953, 958, 1012, 1028, 1058, 1079, 1096, 1155, 1176, 1206, 1207, 1250, 1275, 1296, 1312, 1330, 1352, 1354, 1388, 1404, 1437, 1490, 1504, 1507, 1520, 2953, 2992, 3028, 3047, 3062, 3070, 3109, 3115, 3134, 3158
Zero-point energy: 100.8 kcal/mol
Entropy at 298.15 K (vibrations below 60 cm^-1 counted as 60): 361.3 J/(mol K)
Rotational constants (GHz): 2.698, 1.219, 0.978